Conformers, computed (gas phase, atoms numbered as in the SMILES, hydrogens last, ±0.4 kJ/mol):

COC(=O)[C@H]1CC[C@H](C(F)(F)F)CC1

conformer,shape,relative energy (kJ/mol)
1,C1-O2-C3-O4 0°; O2-C3-C5-C6 162°; C7-C8-C9-F10 -62°; C3 on C5 equatorial; C9 on C8 equatorial,0.0
2,C1-O2-C3-O4 0°; O2-C3-C5-C6 -62°; C7-C8-C9-F10 178°; C3 on C5 equatorial; C9 on C8 equatorial,3.1
3,C1-O2-C3-O4 1°; O2-C3-C5-C6 86°; C7-C8-C9-F10 -58°,21.6
4,C1-O2-C3-O4 0°; O2-C3-C5-C6 71°; C7-C8-C9-F10 55°,21.7
5,C1-O2-C3-O4 1°; O2-C3-C5-C6 77°; C7-C8-C9-F10 53°,22.0

COC(=O)[C@H]1CC[C@@H](C2CC2)CC1

conformer,shape,relative energy (kJ/mol)
1,C1-O2-C3-O4 0°; O2-C3-C5-C6 48°; C7-C8-C9-C10 -154°; C3 on C5 axial; C9 on C8 equatorial,0.0
2,C1-O2-C3-O4 0°; O2-C3-C5-C6 -175°; C7-C8-C9-C10 -28°; C3 on C5 axial; C9 on C8 equatorial,6.4
3,C1-O2-C3-O4 0°; O2-C3-C5-C6 50°; C7-C8-C9-C10 -30°; C3 on C5 axial; C9 on C8 equatorial,7.1
4,C1-O2-C3-O4 -2°; O2-C3-C5-C6 166°; C7-C8-C9-C10 -82°,22.9

COC(=O)[C@H]1CC[C@H](C2CC2)CC1

conformer,shape,relative energy (kJ/mol)
1,C1-O2-C3-O4 1°; O2-C3-C5-C6 80°; C7-C8-C9-C10 83°; C3 on C5 equatorial; C9 on C8 equatorial,0.0
2,C1-O2-C3-O4 0°; O2-C3-C5-C6 -62°; C7-C8-C9-C10 153°; C3 on C5 equatorial; C9 on C8 equatorial,2.6
3,C1-O2-C3-O4 0°; O2-C3-C5-C6 -121°; C7-C8-C9-C10 153°; C3 on C5 equatorial; C9 on C8 equatorial,4.4
4,C1-O2-C3-O4 1°; O2-C3-C5-C6 77°; C7-C8-C9-C10 -151°; C3 on C5 equatorial; C9 on C8 equatorial,7.1

COC(=O)[C@H]1CC[C@@H](c2ccccc2)CC1

conformer,shape,relative energy (kJ/mol)
1,C1-O2-C3-O4 0°; O2-C3-C5-C6 53°; C7-C8-C9-C10 -116°; C3 on C5 axial; C9 on C8 equatorial,0.0
2,C1-O2-C3-O4 0°; O2-C3-C5-C6 48°; C7-C8-C9-C10 64°; C3 on C5 axial; C9 on C8 equatorial,0.0
3,C1-O2-C3-O4 -1°; O2-C3-C5-C6 149°; C7-C8-C9-C10 58°,23.1

CO[C@H]1CC[C@H](C=O)CC1

conformer,shape,relative energy (kJ/mol)
1,C1-O2-C3-C4 164°; C5-C6-C7-O8 -124°; O2 on C3 equatorial; C7 on C6 equatorial,0.0
2,C1-O2-C3-C4 74°; C5-C6-C7-O8 118°; O2 on C3 equatorial; C7 on C6 equatorial,2.1
3,C1-O2-C3-C4 -70°; C5-C6-C7-O8 -127°; O2 on C3 equatorial; C7 on C6 equatorial,9.4
4,C1-O2-C3-C4 174°; C5-C6-C7-O8 -117°,20.0
5,C1-O2-C3-C4 159°; C5-C6-C7-O8 -126°,20.9

CO[C@H]1CC[C@@H](Cl)CC1

conformer,shape,relative energy (kJ/mol)
1,C1-O2-C3-C4 73°; O2 on C3 equatorial; Cl7 on C6 axial,0.0
2,C1-O2-C3-C4 -62°; O2 on C3 equatorial; Cl7 on C6 axial,7.2
3,C1-O2-C3-C4 64°,22.1
4,C1-O2-C3-C4 157°,22.4